## Geometry (calculated, gas phase, Å, at the energy minimum)

18
C5H7FO5
O -1.314 0.596 1.017
H 1.388 1.208 1.473
O 1.124 -0.716 1.006
H 0.434 -3.664 -0.226
F -2.209 3.280 -0.130
H -1.858 2.632 -1.984
C 1.059 0.654 0.598
H 1.528 0.599 -1.240
C 0.655 -1.581 0.088
O 1.916 0.950 -0.431
C 0.704 -2.990 0.579
H -2.552 1.436 -0.807
C -1.863 2.261 -0.965
H 1.698 -3.217 0.954
O 0.246 -1.219 -0.990
O -0.545 1.863 -0.690
H 0.003 -3.096 1.405
C -0.414 1.004 0.343

Structure: CC(=O)O[C@@H](O)C(=O)OCF

26
C7H13NO5
H 3.331 -0.276 1.505
C -2.098 -0.190 -0.468
H 1.617 0.172 1.591
C -2.063 2.025 0.356
C 2.316 -0.669 1.517
O -2.967 -0.230 -1.527
H -1.784 4.044 0.943
C -1.327 3.326 0.272
H 0.894 -2.841 1.253
C -0.958 -1.181 -0.673
H -0.280 3.178 0.527
O -3.069 1.822 0.976
H 2.200 -1.296 2.399
C 0.929 -2.238 0.352
H 3.285 -0.289 -0.922
C 2.271 -0.683 -0.894
O -0.302 -1.417 0.451
H -1.371 3.693 -0.752
H -2.462 -0.549 -2.287
H 2.113 -1.317 -1.763
O -1.428 1.075 -0.382
H 0.838 -2.844 -0.543
H 1.572 0.162 -0.947
H -2.641 -0.362 0.456
O -0.717 -1.646 -1.761
N 2.103 -1.466 0.320

Structure: CC(=O)O[C@@H](O)C(=O)OCN(C)C

19
C5H8O6
C 0.010 1.369 0.909
H 0.137 0.670 -3.490
C -0.008 0.906 -1.390
C -0.331 -0.083 1.255
O -0.445 -2.856 0.523
H -1.860 1.642 0.738
O -1.096 2.173 0.989
O -1.068 0.353 -1.247
H 1.684 0.557 -2.616
H -1.318 -2.492 0.699
H 0.759 1.734 1.606
H 0.935 2.131 -2.847
H 0.069 -2.282 2.432
C 0.730 1.076 -2.679
O 0.672 1.452 -0.359
O 0.707 -0.892 1.062
O -1.399 -0.422 1.696
H 1.390 -2.767 1.313
C 0.433 -2.271 1.406

Structure: CC(=O)O[C@@H](O)C(=O)OCO

19
C6H7NO5
C -0.358 0.087 2.388
H 0.430 0.898 4.178
H -1.974 -0.851 0.761
C 0.347 0.839 -2.504
O 0.959 -1.219 -1.454
O -0.755 -0.017 -0.593
H 1.646 0.492 2.942
C -0.962 -1.010 0.410
H 1.806 -0.224 -3.119
C 0.719 0.181 3.419
C -0.855 0.787 -3.365
O 1.522 0.692 -3.234
O -0.032 -0.852 1.446
H -0.794 -1.995 -0.008
C 0.233 -0.264 -1.453
O -1.374 0.720 2.352
H 0.350 1.804 -1.995
N -1.796 0.732 -4.033
H 0.889 -0.797 3.863

Structure: CC(=O)OCOC(=O)[C@@H](O)C#N

30
C9H16O5
H -0.996 4.150 -1.464
O -1.559 1.682 -1.506
H 1.269 0.686 -0.395
C 1.018 -1.114 0.810
C 0.235 -1.948 -0.239
H 2.624 -2.575 0.914
H -0.589 -1.179 2.270
C -2.254 0.457 -1.518
O 1.095 -2.784 -0.975
C -0.942 3.703 -0.475
H -0.557 0.316 1.342
H -1.273 4.402 0.284
H 2.532 -0.529 -0.629
H 2.505 0.447 0.842
O -0.175 -0.946 -2.374
H 0.095 3.426 -0.291
H 1.110 -2.436 -1.875
C 0.069 -0.445 1.802
C 1.915 -2.086 1.577
C -0.517 -1.079 -1.226
O -2.553 2.175 0.459
H -0.493 -2.567 0.294
H -2.251 0.120 -2.547
O -1.595 -0.483 -0.686
C 1.879 -0.066 0.111
H 1.320 -2.857 2.070
H 2.465 -1.542 2.346
H 0.655 0.028 2.591
H -3.246 0.571 -1.098
C -1.786 2.470 -0.416

Structure: CC(=O)OCOC(=O)[C@@H](O)C(C)(C)C